Computed bond strengths (isolated molecules, 298.15 K, some bonds left out, from a machine-learned potential, ±0.6 kcal/mol):

CS(=O)(=O)c1cc2cccc(CO)c2[nH]1:

{"bond": "C-S", "radicals_formed": "methyl radical, [CH3] + O=[S](=O)c1cc2cccc(CO)c2[nH]1", "bond_dissociation_enthalpy_kcal_per_mol": 72.4}
{"bond": "C-S", "radicals_formed": "C[S](=O)=O + OCc1cccc2c[c][nH]c12", "bond_dissociation_enthalpy_kcal_per_mol": 88.6}
{"bond": "C-C", "radicals_formed": "CS(=O)(=O)c1cc2ccc[c]c2[nH]1 + [CH2]O", "bond_dissociation_enthalpy_kcal_per_mol": 103.2}
{"bond": "C-O", "radicals_formed": "[CH2]c1cccc2cc(S(C)(=O)=O)[nH]c12 + hydroxyl radical, [OH]", "bond_dissociation_enthalpy_kcal_per_mol": 82.5}
{"bond": "C-H", "radicals_formed": "[CH2]S(=O)(=O)c1cc2cccc(CO)c2[nH]1 + hydrogen atom, [H]", "bond_dissociation_enthalpy_kcal_per_mol": 103.7}
{"bond": "C-H", "radicals_formed": "CS(=O)(=O)c1[c]c2cccc(CO)c2[nH]1 + hydrogen atom, [H]", "bond_dissociation_enthalpy_kcal_per_mol": 121.1}
{"bond": "C-H", "radicals_formed": "CS(=O)(=O)c1cc2[c]ccc(CO)c2[nH]1 + hydrogen atom, [H]", "bond_dissociation_enthalpy_kcal_per_mol": 113.7}
{"bond": "C-H", "radicals_formed": "CS(=O)(=O)c1cc2c[c]cc(CO)c2[nH]1 + hydrogen atom, [H]", "bond_dissociation_enthalpy_kcal_per_mol": 113.3}
{"bond": "C-H", "radicals_formed": "CS(=O)(=O)c1cc2cc[c]c(CO)c2[nH]1 + hydrogen atom, [H]", "bond_dissociation_enthalpy_kcal_per_mol": 113.2}
{"bond": "C-H", "radicals_formed": "CS(=O)(=O)c1cc2cccc([CH]O)c2[nH]1 + hydrogen atom, [H]", "bond_dissociation_enthalpy_kcal_per_mol": 82.8}
{"bond": "O-H", "radicals_formed": "CS(=O)(=O)c1cc2cccc(C[O])c2[nH]1 + hydrogen atom, [H]", "bond_dissociation_enthalpy_kcal_per_mol": 105.8}
{"bond": "N-H", "radicals_formed": "CS(=O)(=O)C1=Cc2cccc(CO)c2[N]1 + hydrogen atom, [H]", "bond_dissociation_enthalpy_kcal_per_mol": 95.9}

CC(=O)c1cc(NCc2ccccc2)cc2ncsc12:

{"bond": "C-C", "radicals_formed": "methyl radical, [CH3] + O=[C]c1cc(NCc2ccccc2)cc2ncsc12", "bond_dissociation_enthalpy_kcal_per_mol": 86.5}
{"bond": "C-C", "radicals_formed": "acetyl radical, C[C]=O + [c]1cc(NCc2ccccc2)cc2ncsc12", "bond_dissociation_enthalpy_kcal_per_mol": 100.8}
{"bond": "C-N", "radicals_formed": "CC(=O)c1c[c]cc2ncsc12 + [NH]Cc1ccccc1", "bond_dissociation_enthalpy_kcal_per_mol": 102.3}
{"bond": "C-N", "radicals_formed": "CC(=O)c1cc([NH])cc2ncsc12 + benzyl radical, [CH2]c1ccccc1", "bond_dissociation_enthalpy_kcal_per_mol": 61.9}
{"bond": "C-C", "radicals_formed": "[CH2]Nc1cc(C(C)=O)c2scnc2c1 + phenyl radical, [c]1ccccc1", "bond_dissociation_enthalpy_kcal_per_mol": 94.8}
{"bond": "C-H", "radicals_formed": "[CH2]C(=O)c1cc(NCc2ccccc2)cc2ncsc12 + hydrogen atom, [H]", "bond_dissociation_enthalpy_kcal_per_mol": 96.7}
{"bond": "C-H", "radicals_formed": "CC(=O)c1[c]c(NCc2ccccc2)cc2ncsc12 + hydrogen atom, [H]", "bond_dissociation_enthalpy_kcal_per_mol": 111.5}
{"bond": "N-H", "radicals_formed": "CC(=O)c1cc([N]Cc2ccccc2)cc2ncsc12 + hydrogen atom, [H]", "bond_dissociation_enthalpy_kcal_per_mol": 89.8}
{"bond": "C-H", "radicals_formed": "CC(=O)c1cc(N[CH]c2ccccc2)cc2ncsc12 + hydrogen atom, [H]", "bond_dissociation_enthalpy_kcal_per_mol": 83.3}
{"bond": "C-H", "radicals_formed": "CC(=O)c1cc(NCc2[c]cccc2)cc2ncsc12 + hydrogen atom, [H]", "bond_dissociation_enthalpy_kcal_per_mol": 113.1}
{"bond": "C-H", "radicals_formed": "CC(=O)c1cc(NCc2c[c]ccc2)cc2ncsc12 + hydrogen atom, [H]", "bond_dissociation_enthalpy_kcal_per_mol": 112.5}
{"bond": "C-H", "radicals_formed": "CC(=O)c1cc(NCc2cc[c]cc2)cc2ncsc12 + hydrogen atom, [H]", "bond_dissociation_enthalpy_kcal_per_mol": 113.0}
{"bond": "C-H", "radicals_formed": "CC(=O)c1cc(NCc2ccccc2)[c]c2ncsc12 + hydrogen atom, [H]", "bond_dissociation_enthalpy_kcal_per_mol": 115.2}
{"bond": "C-H", "radicals_formed": "CC(=O)c1cc(NCc2ccccc2)cc2n[c]sc12 + hydrogen atom, [H]", "bond_dissociation_enthalpy_kcal_per_mol": 110.1}

CS(=O)(=O)C(N)C(=O)OCF:

{"bond": "C-S", "radicals_formed": "C[S](=O)=O + N[CH]C(=O)OCF", "bond_dissociation_enthalpy_kcal_per_mol": 49.1}
{"bond": "C-N", "radicals_formed": "CS(=O)(=O)[CH]C(=O)OCF + amino radical, [NH2]", "bond_dissociation_enthalpy_kcal_per_mol": 86.8}
{"bond": "C-C", "radicals_formed": "CS(=O)(=O)[CH]N + O=[C]OCF", "bond_dissociation_enthalpy_kcal_per_mol": 80.1}
{"bond": "C-O", "radicals_formed": "CS(=O)(=O)C(N)[C]=O + [O]CF", "bond_dissociation_enthalpy_kcal_per_mol": 95.3}
{"bond": "C-O", "radicals_formed": "CS(=O)(=O)C(N)C([O])=O + [CH2]F", "bond_dissociation_enthalpy_kcal_per_mol": 95.9}
{"bond": "C-F", "radicals_formed": "[CH2]OC(=O)C(N)S(C)(=O)=O + fluorine atom, [F]", "bond_dissociation_enthalpy_kcal_per_mol": 114.7}
{"bond": "C-H", "radicals_formed": "[CH2]S(=O)(=O)C(N)C(=O)OCF + hydrogen atom, [H]", "bond_dissociation_enthalpy_kcal_per_mol": 104.6}
{"bond": "C-H", "radicals_formed": "CS(=O)(=O)[C](N)C(=O)OCF + hydrogen atom, [H]", "bond_dissociation_enthalpy_kcal_per_mol": 80.4}
{"bond": "N-H", "radicals_formed": "CS(=O)(=O)C([NH])C(=O)OCF + hydrogen atom, [H]", "bond_dissociation_enthalpy_kcal_per_mol": 105.1}
{"bond": "C-H", "radicals_formed": "CS(=O)(=O)C(N)C(=O)O[CH]F + hydrogen atom, [H]", "bond_dissociation_enthalpy_kcal_per_mol": 102.1}

COC(=O)C(O)C(=O)OCC(C)(C)C:

{"bond": "C-O", "radicals_formed": "methyl radical, [CH3] + CC(C)(C)COC(=O)C(O)C([O])=O", "bond_dissociation_enthalpy_kcal_per_mol": 88.6}
{"bond": "C-O", "radicals_formed": "methoxy radical, C[O] + CC(C)(C)COC(=O)C(O)[C]=O", "bond_dissociation_enthalpy_kcal_per_mol": 99.7}
{"bond": "C-C", "radicals_formed": "CO[C]=O + CC(C)(C)COC(=O)[CH]O", "bond_dissociation_enthalpy_kcal_per_mol": 75.0}
{"bond": "C-O", "radicals_formed": "COC(=O)[CH]C(=O)OCC(C)(C)C + hydroxyl radical, [OH]", "bond_dissociation_enthalpy_kcal_per_mol": 90.3}
{"bond": "C-C", "radicals_formed": "COC(=O)[CH]O + CC(C)(C)CO[C]=O", "bond_dissociation_enthalpy_kcal_per_mol": 74.6}
{"bond": "C-O", "radicals_formed": "COC(=O)C(O)[C]=O + CC(C)(C)C[O]", "bond_dissociation_enthalpy_kcal_per_mol": 99.7}
{"bond": "C-O", "radicals_formed": "COC(=O)C(O)C([O])=O + [CH2]C(C)(C)C", "bond_dissociation_enthalpy_kcal_per_mol": 92.8}
{"bond": "C-C", "radicals_formed": "[CH2]OC(=O)C(O)C(=O)OC + tert-butyl radical, C[C](C)C", "bond_dissociation_enthalpy_kcal_per_mol": 88.9}
{"bond": "C-C", "radicals_formed": "COC(=O)C(O)C(=O)OC[C](C)C + methyl radical, [CH3]", "bond_dissociation_enthalpy_kcal_per_mol": 87.5}
{"bond": "C-H", "radicals_formed": "[CH2]OC(=O)C(O)C(=O)OCC(C)(C)C + hydrogen atom, [H]", "bond_dissociation_enthalpy_kcal_per_mol": 99.8}
{"bond": "C-H", "radicals_formed": "COC(=O)[C](O)C(=O)OCC(C)(C)C + hydrogen atom, [H]", "bond_dissociation_enthalpy_kcal_per_mol": 82.6}
{"bond": "O-H", "radicals_formed": "COC(=O)C([O])C(=O)OCC(C)(C)C + hydrogen atom, [H]", "bond_dissociation_enthalpy_kcal_per_mol": 112.0}
{"bond": "C-H", "radicals_formed": "COC(=O)C(O)C(=O)O[CH]C(C)(C)C + hydrogen atom, [H]", "bond_dissociation_enthalpy_kcal_per_mol": 99.8}
{"bond": "C-H", "radicals_formed": "[CH2]C(C)(C)COC(=O)C(O)C(=O)OC + hydrogen atom, [H]", "bond_dissociation_enthalpy_kcal_per_mol": 102.7}